Computed conformers (gas phase, atoms numbered as in the SMILES, hydrogens last, ±0.004 eV)

CO[C@H]1C(=O)NC(=O)[C@H]1c1ccc(N)cc1:

conformer: shape | relative energy (eV)
- 1: C1-O2-C3-C4 78°; C7-C9-C10-C11 -137°; C12-C13-N14-H25 26° | 0.000
- 2: C1-O2-C3-C4 77°; C7-C9-C10-C11 -138°; C12-C13-N14-H25 -27° | 0.006
- 3: C1-O2-C3-C4 172°; C7-C9-C10-C11 -101°; C12-C13-N14-H25 27° | 0.018
- 4: C1-O2-C3-C4 79°; C7-C9-C10-C11 -102°; C12-C13-N14-H25 157° | 0.021
- 5: C1-O2-C3-C4 150°; C7-C9-C10-C11 -137°; C12-C13-N14-H25 26° | 0.022

CC(C)(C)c1cccc(C(=O)OCS(C)(=O)=O)c1:

- 1: C1-C2-C5-C6 1°; C8-C9-C10-O11 -7°; C9-C10-O12-C13 179°; C10-O12-C13-S14 -98°; O12-C13-S14-C15 68° | 0.000
- 2: C1-C2-C5-C6 -60°; C8-C9-C10-O11 4°; C9-C10-O12-C13 180°; C10-O12-C13-S14 98°; O12-C13-S14-C15 -67° | 0.001
- 3: C1-C2-C5-C6 121°; C8-C9-C10-O11 177°; C9-C10-O12-C13 -179°; C10-O12-C13-S14 -96°; O12-C13-S14-C15 69° | 0.005

BrC[C@H](Br)c1cccs1:

- 1: Br1-C2-C3-Br4 -173°; C2-C3-C5-C6 -130° | 0.000
- 2: Br1-C2-C3-Br4 -173°; C2-C3-C5-C6 52° | 0.032
- 3: Br1-C2-C3-Br4 -66°; C2-C3-C5-C6 -128° | 0.072
- 4: Br1-C2-C3-Br4 65°; C2-C3-C5-C6 83° | 0.129

C[C@](CCl)(CBr)c1cc(S(C)(=O)=O)ccc1O:

- 1: C1-C2-C3-Cl4 -62°; C1-C2-C5-Br6 -70°; C1-C2-C7-C8 -4°; C8-C9-S10-C11 87°; C15-C16-O17-H31 2° | 0.000
- 2: C1-C2-C3-Cl4 66°; C1-C2-C5-Br6 -68°; C1-C2-C7-C8 -2°; C8-C9-S10-C11 -85°; C15-C16-O17-H31 1° | 0.014
- 3: C1-C2-C3-Cl4 -62°; C1-C2-C5-Br6 -70°; C1-C2-C7-C8 -3°; C8-C9-S10-C11 -88°; C15-C16-O17-H31 3° | 0.031
- 4: C1-C2-C3-Cl4 55°; C1-C2-C5-Br6 -179°; C1-C2-C7-C8 -124°; C8-C9-S10-C11 80°; C15-C16-O17-H31 -1° | 0.056
- 5: C1-C2-C3-Cl4 179°; C1-C2-C5-Br6 61°; C1-C2-C7-C8 118°; C8-C9-S10-C11 -92°; C15-C16-O17-H31 1° | 0.068

CN/C(=N\O)[C@H]1CCOC1:

- 1: C1-N2-C3-N4 157°; C3-N4-O5-H15 -178°; N2-C3-C6-C7 177° | 0.000
- 2: C1-N2-C3-N4 163°; C3-N4-O5-H15 -179°; N2-C3-C6-C7 76° | 0.010
- 3: C1-N2-C3-N4 156°; C3-N4-O5-H15 -177°; N2-C3-C6-C7 175° | 0.016
- 4: C1-N2-C3-N4 -160°; C3-N4-O5-H15 178°; N2-C3-C6-C7 -71° | 0.016
- 5: C1-N2-C3-N4 -161°; C3-N4-O5-H15 179°; N2-C3-C6-C7 165° | 0.031

Nc1cccc(/C=C/C=O)c1:

- 1: H12-N1-C2-C3 -157°; C5-C6-C7-C8 -179°; C7-C8-C9-O10 180° | 0.000
- 2: H12-N1-C2-C3 -26°; C5-C6-C7-C8 0°; C7-C8-C9-O10 -179° | 0.006
- 3: H12-N1-C2-C3 -26°; C5-C6-C7-C8 0°; C7-C8-C9-O10 0° | 0.092
- 4: H12-N1-C2-C3 -27°; C5-C6-C7-C8 -179°; C7-C8-C9-O10 1° | 0.095